# Conformers of CS[C@H]1C(=O)NC(=O)[C@@H]1C(F)(F)F, calculated (isolated molecules, atoms numbered as in the SMILES, hydrogens last, from a machine-learned potential, ±0.1 kcal/mol)

| conformer | shape | ΔE (kcal/mol) |
| --- | --- | --- |
| 1 | C1-S2-C3-C4 68°; C7-C9-C10-F11 62° | 0.00 |
| 2 | C1-S2-C3-C4 -54°; C7-C9-C10-F11 64° | 1.23 |
| 3 | C1-S2-C3-C4 176°; C7-C9-C10-F11 -57° | 1.71 |

19
CS[C@H]1C(=O)NC(=O)[C@@H]1C(F)(F)F conformer 1, 0.00 kcal/mol
C -1.6310 -2.2390 1.3419
S -0.0892 -1.3232 1.5010
C -0.0959 -0.3856 -0.0482
C -1.2163 0.6414 -0.0277
O -2.3965 0.4338 -0.1342
N -0.6353 1.8813 0.1707
C 0.7445 1.8819 0.1774
O 1.4498 2.8326 0.3717
C 1.1891 0.4466 -0.1166
C 1.8343 0.3606 -1.4839
F 2.9309 1.1013 -1.5649
F 2.1700 -0.9017 -1.7663
F 0.9878 0.7706 -2.4390
H -1.6969 -2.8602 2.2319
H -2.4814 -1.5665 1.2952
H -1.6048 -2.8757 0.4608
H -0.2212 -1.0632 -0.8906
H -1.1766 2.7201 0.3070
H 1.9386 0.1451 0.6137

19
CS[C@H]1C(=O)NC(=O)[C@@H]1C(F)(F)F conformer 2, 1.23 kcal/mol
C -1.8950 1.6413 0.6315
S -0.6763 1.1382 1.8592
C 0.1141 -0.2192 0.9730
C -0.9065 -1.2473 0.4919
O -1.6765 -1.8833 1.1567
N -0.8132 -1.2996 -0.8900
C 0.1510 -0.4856 -1.4494
O 0.3539 -0.3418 -2.6238
C 0.8839 0.1925 -0.2913
C 2.3281 -0.2588 -0.2414
F 3.0031 0.1006 -1.3248
F 2.9464 0.2672 0.8203
F 2.4085 -1.5922 -0.1282
H -2.3924 2.5153 1.0441
H -1.4276 1.9242 -0.3105
H -2.6341 0.8593 0.4699
H 0.7577 -0.6967 1.7102
H -1.4145 -1.8836 -1.4498
H 0.8895 1.2696 -0.4476

19
CS[C@H]1C(=O)NC(=O)[C@@H]1C(F)(F)F conformer 3, 1.71 kcal/mol
C -0.0403 -0.0995 -2.7669
S 1.2280 -0.7406 -1.6616
C 0.2686 -0.7603 -0.1287
C 1.1430 -1.3902 0.9517
O 1.5848 -2.5056 0.9686
N 1.3563 -0.4269 1.9224
C 0.7274 0.7806 1.7029
O 0.8098 1.7550 2.3983
C -0.0839 0.6323 0.4134
C -1.5629 0.7808 0.6992
F -1.9686 -0.1043 1.6186
F -2.2788 0.5536 -0.4109
F -1.8702 1.9948 1.1340
H 0.4189 -0.0394 -3.7505
H -0.3703 0.8940 -2.4722
H -0.8908 -0.7755 -2.8081
H -0.6100 -1.3890 -0.2691
H 1.9404 -0.5921 2.7268
H 0.1988 1.4323 -0.2680